Reaction thermochemistry, calculated (gas phase, 298.15 K, machine-learned potential, ±2 kJ/mol)

| reaction | ΔH (kJ/mol) |
| --- | --- |
| C#CCC(O)=CCOC + Cl → C#CCC(O)C(Cl)COC | -42 |
| C#CCC(O)=CCOC + Br → C#CCC(O)(Br)CCOC | -66 |
| C#CCC(O)=CCOC + C → C#CCC + COCC=CO | 30 |
| C#CCC(O)=CCOC + [H][H] → C=CCC(O)=CCOC | -169 |
| C#CCC(O)=CCOC + Cl → C#CCC(O)(Cl)CCOC | -61 |
| C#CCC(O)=CCOC + O → C#CCC(O)C(O)COC | -31 |
| C#CCC(O)=CCOC + [H][H] → C#CCC(O)CCOC | -106 |
| C#CCC(O)=CCOC + O → C#CCC(O)(O)CCOC | -70 |
| C#CCCC(O)=CCO + ClCl → C#CCCC(O)=CC(O)Cl + Cl | -139 |
| C#CCCC(O)=CCO + Cl → C#CCCC(O)(Cl)CCO | -61 |
| C#CCCC(O)=CCO + Br → C#CCCC(O)(Br)CCO | -67 |
| C#CCCC(O)=CCO + [H][H] → C=CCCC(O)=CCO | -169 |
| C#CCCC(O)=CCO + C → C#CCCC(=C)O + CCO | 25 |
| C#CCCC(O)=CCO + Cl → C#CCCC(O)C(Cl)CO | -41 |
| C#CCCC(O)=CCO + O → C#CCCC(O)C(O)CO | -31 |
| C#CCCC(O)=CCO + ClCl → C#CC(Cl)CC(O)=CCO + Cl | -113 |
| C=C(O)CB(O)O + BrBr → OB(O)CC(O)(Br)CBr | -103 |
| C=C(O)CB(O)O + Cl → CC(O)(Cl)CB(O)O | -67 |
| C=C(O)CB(O)O + C → C=C(C)O + CB(O)O | 15 |
| C=C(O)CB(O)O + C=CC=C → OB(O)CC1(O)CC=CCC1 | -160 |
| C=C(O)CB(O)O + ClCl → C=C(O)C(Cl)B(O)O + Cl | -105 |
| C=C(O)CB(O)O + Br → CC(O)(Br)CB(O)O | -73 |
| C=C(O)CB(O)O + O → OCC(O)CB(O)O | -22 |
| C=C(O)CB(O)O + C → C=CO + CCB(O)O | 48 |
| C=C(O)CC(=O)O + CO → C=C(O)CC(=O)OC + O | -23 |
| C=C(O)CC(=O)O + Br → CC(O)(Br)CC(=O)O | -82 |
| C=C(O)CC(=O)O + O → O=C(O)CC(O)CO | -29 |
| C=C(O)CC(=O)O + Br → O=C(O)CC(O)CBr | -56 |
| C=C(O)CC(=O)O + C=CC=C → O=C(O)CC1(O)CC=CCC1 | -163 |
| C=C(O)CC(=O)O + Cl → CC(O)(Cl)CC(=O)O | -76 |
| C=C(O)CC(=O)O + Cl → O=C(O)CC(O)CCl | -44 |
| C=C(O)CC(=O)O + CN → C=C(O)CC(=O)NC + O | -37 |
| C=C(O)CC(=O)OC + ClCl → C=C(O)CC(=O)OCCl + Cl | -114 |
| C=C(O)CC(=O)OC + O → COC(=O)CC(C)(O)O | -79 |
| C=C(O)CC(=O)OC + C → C=C(C)O + COC(C)=O | 9 |
| C=C(O)CC(=O)OC + [H][H] → COC(=O)CC(C)O | -115 |
| C=C(O)CC(=O)OC + Br → COC(=O)CC(C)(O)Br | -83 |
| C=C(O)CC(=O)OC + O → COC(=O)CC(O)CO | -29 |
| C=C(O)CC(=O)OC + Cl → COC(=O)CC(O)CCl | -47 |
| C=C(O)CC(=O)OC + C=CC=C → COC(=O)CC1(O)CC=CCC1 | -164 |
| C=C(O)CC(C)=O + BrBr → CC(=O)CC(O)(Br)CBr | -122 |
| C=C(O)CC(C)=O + [H][H] → C=C(O)CC(C)O | -62 |
| C=C(O)CC(C)=O + C=CC=C → CC(=O)CC1(O)CC=CCC1 | -161 |
| C=C(O)CC(C)=O + O → C=C(O)CC(C)(O)O | -27 |
| C=C(O)CC(C)=O + Br → CC(=O)CC(O)CBr | -55 |
| C=C(O)CC(C)=O + ClCl → C=C(O)C(Cl)C(C)=O + Cl | -107 |
| C=C(O)CC(C)=O + Cl → CC(=O)CC(C)(O)Cl | -77 |
| C=C(O)CC(C)=O + O → CC(=O)CC(C)(O)O | -78 |
| C=C(O)CC1CC1 + O → OCC(O)CC1CC1 | -22 |
| C=C(O)CC1CC1 + C=CC=C → OC1(CC2CC2)CC=CCC1 | -155 |
| C=C(O)CC1CC1 + Cl → CC(O)(Cl)CC1CC1 | -75 |
| C=C(O)CC1CC1 + Br → OC(CBr)CC1CC1 | -54 |
| C=C(O)CC1CC1 + O → CC(O)(O)CC1CC1 | -75 |
| C=C(O)CC1CC1 + Br → CC(O)(Br)CC1CC1 | -80 |
| C=C(O)CC1CC1 + C → C=C(C)O + CC1CC1 | 10 |
| C=C(O)CC1CC1 + [H][H] → C=C(O)CC(C)C | -159 |
| C=C(O)CC1CCC1 + BrBr → OC(Br)(CBr)CC1CCC1 | -113 |
| C=C(O)CC1CCC1 + Cl → CC(O)(Cl)CC1CCC1 | -67 |
| C=C(O)CC1CCC1 + ClCl → C=C(O)CC1CCC1Cl + Cl | -136 |
| C=C(O)CC1CCC1 + C=CC=C → OC1(CC2CCC2)CC=CCC1 | -153 |
| C=C(O)CC1CCC1 + [H][H] → C=C(O)CC(C)CC | -147 |
| C=C(O)CC1CCC1 + O → CC(O)(O)CC1CCC1 | -69 |
| C=C(O)CC1CCC1 + Cl → OC(CCl)CC1CCC1 | -44 |
| C=C(O)CC1CCC1 + C → C=C(C)O + CC1CCC1 | 11 |
| C=C(O)CC1CO1 + Cl → OC(CCl)CC1CO1 | -41 |
| C=C(O)CC1CO1 + BrBr → OC(Br)(CBr)CC1CO1 | -116 |
| C=C(O)CC1CO1 + C → C=C(C)O + CC1CO1 | 14 |
| C=C(O)CC1CO1 + C=CC=C → OC1(CC2CO2)CC=CCC1 | -156 |
| C=C(O)CC1CO1 + O → C=C(O)CC(O)CO | -98 |
| C=C(O)CC1CO1 + Br → OC(CBr)CC1CO1 | -50 |
| C=C(O)CC1CO1 + Cl → CC(O)(Cl)CC1CO1 | -65 |
| C=C(O)CC1CO1 + O → OCC(O)CC1CO1 | -21 |
| C=C(O)CC=O + Br → CC(O)(Br)CC=O | -81 |
| C=C(O)CC=O + ClCl → C=C(O)C(Cl)C=O + Cl | -106 |
| C=C(O)CC=O + Cl → O=CCC(O)CCl | -49 |
| C=C(O)CC=O + [H][H] → CC(O)CC=O | -117 |
| C=C(O)CC=O + C → C=CO + CCC=O | 26 |
| C=C(O)CC=O + CN → C=C(O)CC=NC + O | -29 |
| C=C(O)CC=O + O → O=CCC(O)CO | -30 |
| C=C(O)CC=O + C#N → C=C(O)CC(O)C#N | -61 |
| C=C(O)CCC#N + Cl → N#CCCC(O)CCl | -46 |
| C=C(O)CCC#N + O → CC(O)(O)CCC#N | -74 |
| C=C(O)CCC#N + O → C=C(O)CCC(N)=O | -84 |
| C=C(O)CCC#N + C → C=CO + CCCC#N | 29 |
| C=C(O)CCC#N + Br → N#CCCC(O)CBr | -56 |
| C=C(O)CCC#N + C=CC=C → N#CCCC1(O)CC=CCC1 | -158 |
| C=C(O)CCC#N + Cl → CC(O)(Cl)CCC#N | -70 |
| C=C(O)CCC#N + ClCl → C=C(O)CC(Cl)C#N + Cl | -100 |
| C=C(O)CCCO + C → C=C(O)CC + CCO | 16 |
| C=C(O)CCCO + Cl → CC(O)(Cl)CCCO | -75 |
| C=C(O)CCCO + BrBr → OCCCC(O)(Br)CBr | -114 |
| C=C(O)CCCO → C=C(O)CCC=O + [H][H] | 73 |
| C=C(O)CCCO + O → CC(O)(O)CCCO | -72 |
| C=C(O)CCCO + Cl → OCCCC(O)CCl | -44 |
| C=C(O)CCCO + O → OCCCC(O)CO | -17 |
| C=C(O)CCCO + Br → OCCCC(O)CBr | -53 |